One bond to hydrogen stretched or pressed: calculated positions (Å) and forces (eV/Å, ±0.009); atoms in the order of the SMILES, hydrogens last

molecule                        bond    relaxed length (Å)  length (Å)  force on H, away from its neighbour (eV/Å)  energy above the relaxed shape (eV)
O=C1[C@H](O)CC[C@@H]1OC(F)(F)F  C6–H18  1.091               1.004       3.657                                       0.146
C=C(Br)/C=C\CN                  C1–H8   1.078               1.295       -4.265                                      0.563

O=C1[C@H](O)CC[C@@H]1OC(F)(F)F

atom x y z Fx Fy Fz
O1 -1.418 1.799 -0.576 -0.005 0.011 -0.005
C2 -1.007 0.822 -0.010 0.004 0.001 -0.017
C3 -1.111 0.583 1.482 0.019 0.010 0.007
O4 -1.357 1.760 2.191 0.000 -0.034 0.008
C5 0.223 -0.094 1.773 0.042 0.073 -0.019
C6 0.362 -1.068 0.592 1.999 2.751 -0.538
C7 -0.162 -0.301 -0.626 0.060 0.051 0.019
O8 0.887 0.342 -1.361 -0.011 0.006 -0.010
C9 1.287 -0.305 -2.464 -0.006 0.029 0.011
F10 0.323 -0.393 -3.383 -0.018 0.001 -0.018
F11 2.304 0.352 -2.982 0.002 0.002 -0.007
F12 1.678 -1.561 -2.207 0.017 -0.029 0.012
H13 -1.918 -0.148 1.641 -0.011 -0.006 0.011
H14 -1.693 2.403 1.556 -0.004 0.021 -0.019
H15 0.246 -0.588 2.740 -0.003 -0.010 0.004
H16 1.010 0.661 1.748 -0.008 -0.001 0.019
H17 1.380 -1.411 0.432 0.026 0.069 -0.010
H18 -0.216 -1.875 0.742 -2.105 -2.939 0.554
H19 -0.767 -0.906 -1.300 0.001 -0.005 0.000

C=C(Br)/C=C\CN

atom x y z Fx Fy Fz
C1 1.576 1.190 1.058 2.663 0.269 2.823
C2 0.270 1.236 1.315 0.080 0.023 0.266
Br3 -0.316 1.480 3.111 -0.011 -0.002 -0.020
C4 -0.825 1.138 0.349 0.019 0.022 -0.014
C5 -0.907 0.242 -0.642 0.009 -0.041 -0.028
C6 0.043 -0.874 -0.940 -0.010 0.015 0.001
N7 -0.723 -2.067 -1.303 -0.015 -0.008 -0.014
H8 2.462 1.278 1.998 -2.925 -0.292 -3.090
H9 1.910 1.103 0.035 0.156 0.007 0.060
H10 -1.632 1.848 0.482 0.015 0.001 0.003
H11 -1.770 0.284 -1.296 -0.008 0.001 0.000
H12 0.652 -0.604 -1.805 0.005 0.002 -0.005
H13 0.725 -1.020 -0.098 0.017 0.000 0.013
H14 -1.215 -2.421 -0.493 0.000 0.003 0.003
H15 -0.102 -2.802 -1.613 0.005 0.002 0.008